**Geometry, calculated (gas phase, Å, at the energy minimum)**

18
C6H8N2OS
S -1.465 2.653 0.759
H 0.121 0.372 1.867
C -2.252 0.141 -2.136
C 2.547 -1.022 1.694
H 3.096 -1.935 1.487
H 2.145 -1.050 2.707
H -0.443 -0.411 -0.792
H 1.185 1.260 0.807
C 0.563 0.364 0.867
H 3.215 -0.164 1.635
C -2.183 -0.814 -2.868
C -1.363 1.337 -0.245
N -2.264 1.178 -1.280
N -0.451 0.368 -0.146
H -2.956 1.903 -1.361
H -2.140 -1.649 -3.520
O 1.215 -1.666 -0.180
C 1.429 -0.866 0.705

Structure: C#CNC(=S)NCC(C)=O

40
C13H21BrN2O2S
H 2.563 -0.001 -3.108
C -3.166 2.335 -0.061
C -0.434 1.814 2.184
C 0.472 -0.216 -0.841
C -2.440 1.270 -0.875
H 2.716 -2.459 1.414
H 3.292 -1.619 -3.263
H 0.123 2.006 0.191
O 0.659 0.710 -1.603
H 3.065 0.121 -0.772
C 1.001 -1.618 -1.219
C -2.364 3.063 1.017
H 4.290 -1.106 -1.161
H 0.265 -3.625 -1.343
H 1.302 -4.133 0.654
H -0.050 -0.712 1.211
O 1.357 -1.609 -2.578
H -0.871 -2.558 -0.509
C -0.254 0.047 0.463
S -2.057 -0.250 0.036
Br -0.266 -3.147 2.234
H -3.538 3.080 -0.771
N 0.123 1.326 0.937
H 2.649 -2.874 -1.016
H 0.153 2.695 2.451
H -1.514 1.647 -1.312
N 1.970 -2.114 0.826
C 2.668 -0.976 -2.644
H -0.241 1.063 2.952
H -2.075 2.752 3.136
C 0.917 -3.115 0.673
H -3.074 0.955 -1.704
C -1.919 2.200 2.207
H -2.994 3.874 1.385
C 2.345 -1.916 -0.564
H -1.496 3.549 0.559
H -4.046 1.882 0.401
C 0.180 -2.781 -0.661
C 3.229 -0.868 -1.194
H -2.541 1.308 2.266

Structure: O=C([C@H]1NCCCCCS1)[C@]12C[C@H](Br)N[C@@H]1CCO2

40
C13H21BrN2O2S
C 2.697 1.389 -0.148
C -3.030 1.744 1.649
C -3.663 0.355 1.706
C 3.699 0.535 0.682
O 1.331 0.456 -2.115
O 0.961 -0.191 1.366
N 3.523 -0.840 0.287
H -3.115 -0.264 2.424
C 1.857 0.302 -0.814
H 2.129 2.061 0.488
C -0.646 -0.320 -0.360
H -3.601 2.366 0.956
H 3.622 0.666 1.753
H -4.663 0.478 2.126
C -1.554 1.820 1.271
H -4.758 -0.840 0.275
C 2.167 -1.801 -1.790
H -1.190 2.831 1.449
N -1.360 -1.207 0.469
C 0.755 -0.123 0.171
H -3.130 2.205 2.635
H 1.455 -2.325 -1.151
H 2.066 -0.684 -3.671
H -1.157 -1.047 1.445
C 2.937 -0.751 -1.026
C 1.465 -0.836 -2.775
H 4.371 -1.381 0.356
H -0.679 -0.633 -1.398
H 3.218 1.960 -0.912
C -3.773 -0.375 0.360
H -2.804 -1.876 -0.847
Br 5.567 1.179 0.310
H -3.694 0.342 -0.455
H 0.476 -1.183 -3.075
H 3.640 -0.294 -1.741
S -1.179 1.487 -0.472
H 2.780 -2.527 -2.318
H -3.027 -2.331 0.830
H -0.942 1.153 1.883
C -2.750 -1.501 0.178

Structure: O=C([C@H]1NCCCCCS1)[C@@]12C[C@H](Br)N[C@H]1CCO2

40
C13H21BrN2O2S
C -2.343 -1.744 -0.415
Br -1.412 -4.506 -3.291
H 2.295 2.813 3.362
H 0.742 2.448 2.653
H -3.319 0.082 0.203
N -2.583 -2.827 -1.373
O 0.151 -2.343 1.064
H -2.408 -2.081 0.621
N 1.065 -0.098 2.285
C -0.899 -1.250 -0.748
C -3.208 -0.521 -0.699
C 1.426 2.828 -0.004
H 0.659 -2.489 -1.700
H 1.291 -1.059 2.515
H -3.260 -3.499 -1.040
H 2.240 0.607 3.798
O -1.028 0.077 -1.234
C 2.124 0.800 2.732
H 2.416 4.018 1.458
H 1.033 1.651 -1.769
C 0.703 -0.032 0.908
H -2.459 -0.236 -2.707
H 0.382 2.721 0.297
C -0.008 -1.291 0.482
C -0.390 -2.237 -1.819
C 2.313 2.954 1.241
H 0.074 0.826 0.692
H -0.948 -4.130 -0.910
C -1.308 -3.430 -1.663
H 3.319 2.592 1.013
C 1.817 2.286 2.534
C -2.364 0.222 -1.719
H 2.745 1.981 -1.485
H -2.571 1.287 -1.791
H 1.467 3.764 -0.565
S 2.098 0.086 -0.307
H 3.082 0.574 2.248
H -0.543 -1.782 -2.796
H -4.191 -0.800 -1.072
C 1.800 1.734 -1.000

Structure: O=C([C@H]1NCCCCCS1)[C@@]12C[C@H](Br)N[C@@H]1CCO2

25
C11H8N2O4
O -2.726 -1.130 -0.671
H -3.796 0.162 -0.789
C -3.439 2.577 1.196
O 4.760 1.218 -0.494
C 0.714 -1.044 -1.178
H 2.106 -0.481 -2.730
C -2.000 -0.770 0.259
C 0.450 -1.039 0.193
C 1.881 -0.484 -1.675
N -3.592 3.582 1.747
O 4.212 0.612 -2.501
H -0.821 -1.682 1.793
H -1.553 0.814 1.733
H 1.171 -0.451 2.128
C 2.773 0.087 -0.780
H -0.000 -1.489 -1.858
C -3.216 1.314 0.537
C -0.841 -1.631 0.705
N 4.011 0.685 -1.298
C 2.540 0.113 0.584
O -4.068 1.048 -0.439
H -0.996 -2.630 0.302
H 3.264 0.568 1.242
C 1.368 -0.456 1.065
C -2.201 0.503 0.929

Structure: N#C/C(O)=C/C(=O)Cc1ccc([N+](=O)[O-])cc1

46
C16H23ClN4O2
C 0.224 -0.701 1.450
H -5.317 1.737 -3.588
C -4.608 -0.975 -0.376
H -4.435 2.274 -1.314
C 2.786 -0.674 0.892
H 1.830 1.977 -2.231
C -2.782 0.544 -0.292
C 1.943 1.358 0.970
C -4.080 0.273 -0.711
C -4.842 1.283 -1.521
H -0.377 0.873 0.362
N 1.228 1.796 -0.239
C -4.758 0.995 -3.020
N -0.723 0.017 0.783
C -2.576 -1.615 0.760
C -2.021 -0.377 0.432
H 4.007 -3.394 2.410
C 3.299 0.747 0.513
C -3.872 -1.900 0.350
H 3.161 -3.349 0.866
H 0.447 0.106 -1.882
C 3.379 1.042 -0.985
H 3.922 -1.048 2.509
H -2.002 -2.331 1.321
H 4.784 2.026 1.084
H 2.292 -2.917 2.340
H 5.168 0.439 1.219
H -3.721 1.016 -3.356
O 1.398 0.010 -1.784
C 3.258 -2.856 1.833
H 3.850 0.242 -1.554
C 1.931 1.262 -1.411
C 1.560 -0.012 1.604
H -2.351 1.511 -0.530
H -4.317 -2.854 0.596
H 1.764 0.036 2.675
H 3.941 1.965 -1.143
N 3.719 -1.487 1.619
H 1.228 2.806 -0.281
H -5.167 0.013 -3.246
Cl -6.223 -1.399 -0.860
N 4.425 1.117 1.343
H 1.998 2.173 1.688
H 2.467 -1.219 0.006
O 0.052 -1.819 1.909
H -5.886 1.290 -1.209

Structure: CCc1cc(NC(=O)[C@H]2[C@H](NC)[C@@]3(N)C[C@@H](O)N[C@@H]23)ccc1Cl